## Calculated isomers (isolated molecules, 298.15 K)

### C5H6FN3O (±1.9 kJ/mol)

{"isomer": "Nc1nc(=O)[nH]cc1CF", "delta_h_relative_to_the_lowest_isomer_listed_kj_per_mol": 0}
{"isomer": "CC(=O)Nc1nc(F)c[nH]1", "delta_h_relative_to_the_lowest_isomer_listed_kj_per_mol": 7}
{"isomer": "NCc1nc(C(=O)F)c[nH]1", "delta_h_relative_to_the_lowest_isomer_listed_kj_per_mol": 13}
{"isomer": "COc1cc(F)nc(N)n1", "delta_h_relative_to_the_lowest_isomer_listed_kj_per_mol": 13}
{"isomer": "CC(=O)Nc1c[nH]c(F)n1", "delta_h_relative_to_the_lowest_isomer_listed_kj_per_mol": 19}
{"isomer": "CC(=O)Nc1cc(F)n[nH]1", "delta_h_relative_to_the_lowest_isomer_listed_kj_per_mol": 73}
{"isomer": "CC(=O)Nc1cc(F)[nH]n1", "delta_h_relative_to_the_lowest_isomer_listed_kj_per_mol": 85}
{"isomer": "Nc1c[nH]c(F)c1/C=N/O", "delta_h_relative_to_the_lowest_isomer_listed_kj_per_mol": 253}

### C19H36N4S (±1.4 kJ/mol)

{"isomer": "CC(C)(C)[C@H]1CCCCC[C@@H](CCCc2nnn(C(C)(C)C)n2)S1", "delta_h_relative_to_the_lowest_isomer_listed_kj_per_mol": 0}
{"isomer": "CC(C)(C)[C@H]1CCCCC[C@H](CCCc2nnn(C(C)(C)C)n2)S1", "delta_h_relative_to_the_lowest_isomer_listed_kj_per_mol": 6}

### C9H20O2S (±2 kJ/mol)

{"isomer": "CC(C)(C)CC(C)(C)S(C)(=O)=O", "delta_h_relative_to_the_lowest_isomer_listed_kj_per_mol": 0}
{"isomer": "CC(C)CCCCCS(C)(=O)=O", "delta_h_relative_to_the_lowest_isomer_listed_kj_per_mol": 4}
{"isomer": "COC(CC(C)(C)C)(OC)SC", "delta_h_relative_to_the_lowest_isomer_listed_kj_per_mol": 77}

### C9H17NSi (±0.9 kJ/mol)

{"isomer": "C#C/C=C/N(C)C[Si](C)(C)C", "delta_h_relative_to_the_lowest_isomer_listed_kj_per_mol": 0}
{"isomer": "C#C/C=C\\N(C)C[Si](C)(C)C", "delta_h_relative_to_the_lowest_isomer_listed_kj_per_mol": 4}